Computed conformers (isolated molecules, atoms numbered as in the SMILES, hydrogens last, from a machine-learned potential, ±0.004 eV):

COc1ccc(CC(=O)C(=O)CBr)cc1

conformer	shape	ΔE (eV)
1	C1-O2-C3-C4 1°; C5-C6-C7-C8 -97°; C6-C7-C8-O9 -109°; C7-C8-C10-O11 34°; C8-C10-C12-Br13 73°	0.000
2	C1-O2-C3-C4 1°; C5-C6-C7-C8 -103°; C6-C7-C8-O9 -92°; C7-C8-C10-O11 -2°; C8-C10-C12-Br13 -80°	0.055
3	C1-O2-C3-C4 -179°; C5-C6-C7-C8 77°; C6-C7-C8-O9 -90°; C7-C8-C10-O11 -5°; C8-C10-C12-Br13 -79°	0.055
4	C1-O2-C3-C4 179°; C5-C6-C7-C8 -96°; C6-C7-C8-O9 -101°; C7-C8-C10-O11 19°; C8-C10-C12-Br13 -179°	0.066

COc1ccnc(C(N)=O)n1

conformer	shape	ΔE (eV)
1	C1-O2-C3-C4 -180°; N6-C7-C8-N9 -1°; C7-C8-N9-H17 1°	0.000
2	C1-O2-C3-C4 180°; N6-C7-C8-N9 -179°; C7-C8-N9-H17 -179°	0.093
3	C1-O2-C3-C4 0°; N6-C7-C8-N9 179°; C7-C8-N9-H17 2°	0.222
4	C1-O2-C3-C4 0°; N6-C7-C8-N9 1°; C7-C8-N9-H17 -2°	0.229

C=CO[C@H](C#N)/C=C/C=O

conformer	shape	ΔE (eV)
1	C1-C2-O3-C4 4°; C2-O3-C4-C5 -72°; O3-C4-C7-C8 -4°; C7-C8-C9-O10 179°	0.000
2	C1-C2-O3-C4 -7°; C2-O3-C4-C5 -155°; O3-C4-C7-C8 2°; C7-C8-C9-O10 180°	0.056
3	C1-C2-O3-C4 4°; C2-O3-C4-C5 -72°; O3-C4-C7-C8 -1°; C7-C8-C9-O10 4°	0.063
4	C1-C2-O3-C4 -2°; C2-O3-C4-C5 -161°; O3-C4-C7-C8 -134°; C7-C8-C9-O10 -179°	0.064
5	C1-C2-O3-C4 -2°; C2-O3-C4-C5 -156°; O3-C4-C7-C8 129°; C7-C8-C9-O10 -178°	0.068

C=CO[C@H](C#N)/C=C\C=O

conformer	shape	ΔE (eV)
1	C1-C2-O3-C4 3°; C2-O3-C4-C5 -73°; O3-C4-C7-C8 -159°; C7-C8-C9-O10 -6°	0.000
2	C1-C2-O3-C4 2°; C2-O3-C4-C5 -162°; O3-C4-C7-C8 -138°; C7-C8-C9-O10 -1°	0.057
3	C1-C2-O3-C4 -166°; C2-O3-C4-C5 -66°; O3-C4-C7-C8 -160°; C7-C8-C9-O10 -6°	0.082
4	C1-C2-O3-C4 -2°; C2-O3-C4-C5 -162°; O3-C4-C7-C8 -142°; C7-C8-C9-O10 179°	0.113

C/N=C(\CC=O)OC

conformer	shape	ΔE (eV)
1	N2-C3-C4-C5 -91°; C3-C4-C5-O6 123°; N2-C3-O7-C8 1°	0.000
2	N2-C3-C4-C5 172°; C3-C4-C5-O6 -121°; N2-C3-O7-C8 0°	0.038

COC(=O)n1cc(C(C)(C)[C@H](F)CO)cn1

conformer	shape	ΔE (eV)
1	C1-O2-C3-O4 0°; O2-C3-N5-C6 178°; C6-C7-C8-C9 1°; C7-C8-C11-F12 -176°; C8-C11-C13-O14 -177°	0.000
2	C1-O2-C3-O4 0°; O2-C3-N5-C6 180°; C6-C7-C8-C9 -39°; C7-C8-C11-F12 -177°; C8-C11-C13-O14 -177°	0.019
3	C1-O2-C3-O4 0°; O2-C3-N5-C6 180°; C6-C7-C8-C9 1°; C7-C8-C11-F12 -61°; C8-C11-C13-O14 -180°	0.032
4	C1-O2-C3-O4 0°; O2-C3-N5-C6 0°; C6-C7-C8-C9 2°; C7-C8-C11-F12 65°; C8-C11-C13-O14 -178°	0.046
5	C1-O2-C3-O4 -1°; O2-C3-N5-C6 -180°; C6-C7-C8-C9 0°; C7-C8-C11-F12 -69°; C8-C11-C13-O14 60°	0.069